Geometry of C=C(COC)CO/C=C\c1ccc(F)cc1, C13H15FO2, calculated (gas phase, Å, at the energy minimum):

31
C=C(COC)CO/C=C\c1ccc(F)cc1 C13H15FO2
C 0.07 3.90 0.68
C -0.42 2.66 0.70
C -0.92 1.97 -0.52
O -2.21 1.46 -0.26
C -2.65 0.62 -1.31
C -0.47 1.86 1.97
O 0.06 0.55 1.77
C 1.39 0.52 1.51
C 1.99 -0.45 0.81
C 1.38 -1.59 0.13
C 2.21 -2.41 -0.65
C 1.71 -3.51 -1.34
C 0.36 -3.79 -1.24
F -0.13 -4.85 -1.90
C -0.49 -3.01 -0.48
C 0.02 -1.92 0.21
H 0.07 4.49 -0.23
H 0.48 4.36 1.57
H -0.24 1.15 -0.78
H -0.95 2.67 -1.37
H -2.71 1.17 -2.25
H -3.63 0.25 -1.04
H -1.97 -0.23 -1.44
H 0.07 2.36 2.77
H -1.50 1.69 2.27
H 1.97 1.34 1.94
H 3.07 -0.36 0.73
H 3.27 -2.18 -0.71
H 2.35 -4.14 -1.94
H -1.54 -3.27 -0.43
H -0.64 -1.31 0.81

Rotational constants (GHz): 0.901, 0.288, 0.240